Calculated geometry of C#C/C=C/CCl, C5H5Cl (isolated molecules, Å, at the energy minimum)

Rotational constants (GHz): 13.186, 1.006, 0.969

11
C#C/C=C/CCl C5H5Cl
H 0.07 1.94 -1.80
C 0.21 0.56 -0.16
H -1.46 1.16 -1.35
H 1.51 -3.25 2.02
C -0.53 1.56 -0.97
C 1.00 -2.51 1.46
C 0.44 -1.66 0.82
Cl -0.93 2.99 0.03
C -0.26 -0.67 0.06
H -1.23 -0.96 -0.34
H 1.17 0.86 0.25